**Conformers, calculated (gas phase, atoms numbered as in the SMILES, hydrogens last, machine-learned potential, ±0.1 kcal/mol)**

CN(C/C=N\OB(O)O)[C@@H](N)c1nnno1:

{"conformer": "1", "shape": "C1-N2-C3-C4 -75°; N2-C3-C4-N5 173°; C4-N5-O6-B7 180°; N5-O6-B7-O8 0°; O6-B7-O8-H23 0°; hydrogen bond O8-H···N5 2.15 Å", "energy_above_the_lowest_kcal_per_mol": 0.00}
{"conformer": "2", "shape": "C1-N2-C3-C4 162°; N2-C3-C4-N5 168°; C4-N5-O6-B7 -179°; N5-O6-B7-O8 0°; O6-B7-O8-H23 0°; hydrogen bond O8-H···N5 2.15 Å", "energy_above_the_lowest_kcal_per_mol": 0.49}
{"conformer": "3", "shape": "C1-N2-C3-C4 -76°; N2-C3-C4-N5 172°; C4-N5-O6-B7 -180°; N5-O6-B7-O8 -179°; O6-B7-O8-H23 0°; hydrogen bond O9-H···N5 2.16 Å", "energy_above_the_lowest_kcal_per_mol": 0.86}
{"conformer": "4", "shape": "C1-N2-C3-C4 -75°; N2-C3-C4-N5 171°; C4-N5-O6-B7 -179°; N5-O6-B7-O8 180°; O6-B7-O8-H23 0°; hydrogen bond O9-H···N5 2.16 Å", "energy_above_the_lowest_kcal_per_mol": 0.87}
{"conformer": "5", "shape": "C1-N2-C3-C4 -151°; N2-C3-C4-N5 -145°; C4-N5-O6-B7 175°; N5-O6-B7-O8 -179°; O6-B7-O8-H23 3°; hydrogen bond O9-H···N5 2.16 Å", "energy_above_the_lowest_kcal_per_mol": 2.94}

CN(C/C=N/O/C=N/O)c1c(C=O)nnnc1/C=N/O:

{"conformer": "1", "shape": "C1-N2-C3-C4 159°; N2-C3-C4-N5 98°; C4-N5-O6-C7 118°; N5-O6-C7-N8 -19°; C7-N8-O9-H28 -176°; hydrogen bond O9-H···N15 2.23 Å", "energy_above_the_lowest_kcal_per_mol": 0.00}
{"conformer": "2", "shape": "C1-N2-C3-C4 -65°; N2-C3-C4-N5 116°; C4-N5-O6-C7 180°; N5-O6-C7-N8 -180°; C7-N8-O9-H28 179°", "energy_above_the_lowest_kcal_per_mol": 0.35}
{"conformer": "3", "shape": "C1-N2-C3-C4 66°; N2-C3-C4-N5 -106°; C4-N5-O6-C7 -143°; N5-O6-C7-N8 19°; C7-N8-O9-H28 180°", "energy_above_the_lowest_kcal_per_mol": 1.65}
{"conformer": "4", "shape": "C1-N2-C3-C4 147°; N2-C3-C4-N5 130°; C4-N5-O6-C7 178°; N5-O6-C7-N8 -179°; C7-N8-O9-H28 -179°", "energy_above_the_lowest_kcal_per_mol": 1.82}

CN(C/C=N/O/C=N\O)c1c(C=O)nnnc1/C=N\O:

{"conformer": "1", "shape": "C1-N2-C3-C4 -68°; N2-C3-C4-N5 102°; C4-N5-O6-C7 -177°; N5-O6-C7-N8 -177°; C7-N8-O9-H28 -179°", "energy_above_the_lowest_kcal_per_mol": 0.00}
{"conformer": "2", "shape": "C1-N2-C3-C4 141°; N2-C3-C4-N5 126°; C4-N5-O6-C7 179°; N5-O6-C7-N8 -180°; C7-N8-O9-H28 179°", "energy_above_the_lowest_kcal_per_mol": 1.19}
{"conformer": "3", "shape": "C1-N2-C3-C4 157°; N2-C3-C4-N5 114°; C4-N5-O6-C7 166°; N5-O6-C7-N8 -154°; C7-N8-O9-H28 -179°; hydrogen bond O20-H···O9 2.00 Å", "energy_above_the_lowest_kcal_per_mol": 2.51}

CN(C/C=N/OP(C)C)/C(=N\O)c1nccc(S(C)(=O)=O)n1:

{"conformer": "1", "shape": "C1-N2-C3-C4 76°; N2-C3-C4-N5 117°; C4-N5-O6-P7 -177°; N5-O6-P7-C8 87°; C1-N2-C10-N11 156°", "energy_above_the_lowest_kcal_per_mol": 0.00}
{"conformer": "2", "shape": "C1-N2-C3-C4 160°; N2-C3-C4-N5 110°; C4-N5-O6-P7 158°; N5-O6-P7-C8 152°; C1-N2-C10-N11 -63°", "energy_above_the_lowest_kcal_per_mol": 0.59}
{"conformer": "3", "shape": "C1-N2-C3-C4 85°; N2-C3-C4-N5 14°; C4-N5-O6-P7 180°; N5-O6-P7-C8 -50°; C1-N2-C10-N11 -130°", "energy_above_the_lowest_kcal_per_mol": 0.82}
{"conformer": "4", "shape": "C1-N2-C3-C4 82°; N2-C3-C4-N5 -112°; C4-N5-O6-P7 -178°; N5-O6-P7-C8 174°; C1-N2-C10-N11 -157°", "energy_above_the_lowest_kcal_per_mol": 0.97}
{"conformer": "5", "shape": "C1-N2-C3-C4 179°; N2-C3-C4-N5 93°; C4-N5-O6-P7 166°; N5-O6-P7-C8 52°; C1-N2-C10-N11 107°", "energy_above_the_lowest_kcal_per_mol": 2.21}

CN(C/C=N\OP(C)C)/C(=N/O)c1nccc(S(C)(=O)=O)n1:

{"conformer": "1", "shape": "C1-N2-C3-C4 -44°; N2-C3-C4-N5 -61°; C4-N5-O6-P7 172°; N5-O6-P7-C8 -88°; C1-N2-C10-N11 2°", "energy_above_the_lowest_kcal_per_mol": 0.00}
{"conformer": "2", "shape": "C1-N2-C3-C4 -71°; N2-C3-C4-N5 148°; C4-N5-O6-P7 -178°; N5-O6-P7-C8 -52°; C1-N2-C10-N11 149°", "energy_above_the_lowest_kcal_per_mol": 1.07}
{"conformer": "3", "shape": "C1-N2-C3-C4 70°; N2-C3-C4-N5 -113°; C4-N5-O6-P7 177°; N5-O6-P7-C8 -51°; C1-N2-C10-N11 117°; hydrogen bond O12-H···N14 1.75 Å", "energy_above_the_lowest_kcal_per_mol": 2.65}
{"conformer": "4", "shape": "C1-N2-C3-C4 -73°; N2-C3-C4-N5 119°; C4-N5-O6-P7 -172°; N5-O6-P7-C8 86°; C1-N2-C10-N11 3°", "energy_above_the_lowest_kcal_per_mol": 3.15}

CN(C/C=N\OP(C)C)/C(=N\O)c1nccc(S(C)(=O)=O)n1:

{"conformer": "1", "shape": "C1-N2-C3-C4 -83°; N2-C3-C4-N5 -90°; C4-N5-O6-P7 164°; N5-O6-P7-C8 -54°; C1-N2-C10-N11 29°", "energy_above_the_lowest_kcal_per_mol": 0.00}
{"conformer": "2", "shape": "C1-N2-C3-C4 87°; N2-C3-C4-N5 -168°; C4-N5-O6-P7 -180°; N5-O6-P7-C8 -51°; C1-N2-C10-N11 -157°", "energy_above_the_lowest_kcal_per_mol": 0.80}
{"conformer": "3", "shape": "C1-N2-C3-C4 70°; N2-C3-C4-N5 -177°; C4-N5-O6-P7 -178°; N5-O6-P7-C8 -177°; C1-N2-C10-N11 -40°", "energy_above_the_lowest_kcal_per_mol": 3.60}
{"conformer": "4", "shape": "C1-N2-C3-C4 74°; N2-C3-C4-N5 -109°; C4-N5-O6-P7 178°; N5-O6-P7-C8 83°; C1-N2-C10-N11 -93°", "energy_above_the_lowest_kcal_per_mol": 3.63}